Distorted molecules, calculated positions (Å) and forces (eV/Å, ±0.009). Atoms in the order of the SMILES, hydrogens last

COC/C=C/C=C/[SiH3]:

Energy above the relaxed shape: 0.146 eV

atom x y z Fx Fy Fz
C1 2.732 1.510 2.421 -2.815 -0.570 1.842
O2 1.721 1.020 1.572 -0.121 -0.050 -0.043
C3 2.100 -0.191 0.971 -0.012 0.025 -0.010
C4 1.018 -0.693 0.077 -0.006 0.016 -0.001
C5 -0.152 -0.076 -0.125 0.020 -0.042 -0.017
C6 -1.175 -0.606 -1.011 0.009 0.045 0.027
C7 -2.362 -0.015 -1.238 -0.008 -0.022 -0.016
Si8 -3.632 -0.726 -2.378 -0.003 0.020 0.004
H9 3.581 1.687 1.912 3.046 0.634 -1.870
H10 2.371 2.441 2.850 -0.048 -0.025 0.044
H11 2.948 0.803 3.228 -0.071 0.006 0.038
H12 2.322 -0.944 1.741 0.000 -0.003 0.009
H13 3.023 -0.053 0.390 0.012 -0.013 -0.009
H14 1.228 -1.627 -0.433 0.000 -0.005 0.000
H15 -0.356 0.856 0.386 -0.009 0.010 0.005
H16 -0.937 -1.541 -1.511 0.002 -0.019 -0.009
H17 -2.560 0.919 -0.718 0.000 0.008 0.003
H18 -3.944 0.210 -3.479 0.001 -0.007 0.004
H19 -3.106 -1.984 -2.945 0.004 -0.004 -0.002
H20 -4.894 -1.006 -1.664 -0.003 -0.001 -0.002

C=C[C@@H](N/C=C/c1ccc(C#N)cc1)S(C)(=O)=O:

Energy above the relaxed shape: 0.630 eV

atom x y z Fx Fy Fz
C1 -0.723 0.891 -3.171 0.062 -0.041 0.028
C2 -0.767 -0.152 -2.344 -0.074 -0.257 0.419
C3 0.433 -0.989 -2.012 0.494 -1.388 0.378
N4 0.351 -1.819 -0.775 -5.541 9.933 0.137
C5 0.283 -1.022 0.423 0.458 -1.769 -0.684
C6 0.234 0.313 0.577 -0.035 -0.248 -0.452
C7 0.165 0.979 1.876 -0.056 0.021 0.085
C8 0.525 2.330 1.962 0.000 -0.020 0.009
C9 0.498 3.008 3.170 -0.011 -0.044 0.006
C10 0.100 2.340 4.330 0.007 -0.005 -0.009
C11 0.068 3.032 5.584 -0.004 0.014 0.015
N12 0.042 3.591 6.599 0.001 -0.014 -0.021
C13 -0.279 0.997 4.260 0.004 0.032 -0.011
C14 -0.253 0.332 3.047 0.000 -0.011 -0.015
S15 0.741 -2.211 -3.317 0.082 0.118 -0.071
C16 -0.834 -2.942 -3.624 -0.012 -0.010 -0.022
O17 1.160 -1.492 -4.480 0.016 -0.028 -0.105
O18 1.589 -3.216 -2.737 -0.015 0.010 -0.083
H19 0.202 1.202 -3.637 0.013 0.005 0.000
H20 -1.618 1.447 -3.409 -0.003 -0.020 -0.005
H21 -1.695 -0.468 -1.883 -0.022 0.018 -0.022
H22 1.350 -0.385 -2.053 -0.043 -0.038 0.065
H23 0.850 -2.555 -0.761 4.670 -6.416 0.172
H24 0.306 -1.676 1.284 -0.026 0.127 0.184
H25 0.266 0.958 -0.290 0.024 0.031 0.006
H26 0.839 2.850 1.068 0.001 0.005 -0.017
H27 0.784 4.048 3.224 0.003 0.010 -0.007
H28 -0.605 0.489 5.156 0.000 -0.007 0.007
H29 -0.584 -0.696 3.007 0.005 -0.006 0.001
H30 -0.642 -3.758 -4.317 -0.003 0.010 0.005
H31 -1.229 -3.322 -2.686 -0.004 -0.007 0.010
H32 -1.492 -2.203 -4.070 0.005 -0.003 0.000

CO/C=C/C=C/CC#N:

Energy above the relaxed shape: 1.116 eV

atom x y z Fx Fy Fz
C1 -3.449 0.101 0.826 -0.034 -0.698 -4.358
O2 -3.043 -0.709 -0.398 1.333 0.310 1.566
C3 -1.699 -0.774 -0.549 1.055 1.082 -0.001
C4 -0.725 -0.063 0.076 0.319 1.169 1.499
C5 0.715 -0.094 -0.317 -0.768 1.261 2.005
C6 1.699 0.618 0.368 -3.865 -2.966 -2.230
C7 3.069 0.478 -0.038 3.927 1.642 1.141
C8 3.428 -0.429 -1.144 -0.997 0.891 0.137
N9 3.578 -1.091 -2.079 0.257 -0.206 0.000
H10 -4.457 -0.147 0.670 -1.624 0.501 0.852
H11 -3.051 -0.314 1.688 0.935 -0.489 1.546
H12 -3.210 1.128 0.567 -0.003 0.080 0.592
H13 -1.313 -1.370 -1.354 -0.669 -0.517 -0.480
H14 -0.937 0.618 0.963 0.070 -0.942 -1.272
H15 0.897 -0.706 -1.179 0.635 -0.138 -0.262
H16 1.419 1.184 1.228 0.144 0.377 0.368
H17 3.428 1.574 -0.240 0.030 -2.065 0.010
H18 3.702 0.107 0.851 -0.745 0.707 -1.112

CC(C)COCOCCO:

Energy above the relaxed shape: 0.335 eV

atom x y z Fx Fy Fz
C1 -0.312 1.797 -1.464 -0.012 -0.017 0.014
C2 -0.061 0.460 -2.149 -0.054 -0.022 -0.029
C3 -1.242 0.058 -3.021 0.005 0.012 0.000
C4 0.201 -0.624 -1.125 -0.200 0.332 -0.442
O5 1.385 -0.304 -0.406 -1.017 -0.126 -0.570
C6 1.572 -1.241 0.571 4.935 1.917 2.187
O7 0.736 -1.199 1.651 -1.347 -0.243 0.397
C8 0.695 0.042 2.344 0.052 0.027 -0.123
C9 -0.406 -0.072 3.367 0.013 -0.036 -0.050
O10 -1.659 -0.299 2.749 -0.005 0.017 0.012
H11 0.531 2.079 -0.836 0.001 0.009 -0.005
H12 -0.474 2.585 -2.199 0.001 0.003 -0.006
H13 -1.202 1.736 -0.834 0.012 0.005 -0.005
H14 0.832 0.544 -2.774 -0.007 -0.007 0.006
H15 -1.448 0.823 -3.769 -0.007 0.006 -0.008
H16 -1.055 -0.881 -3.541 0.001 -0.013 -0.010
H17 -2.142 -0.065 -2.415 -0.009 0.007 0.001
H18 -0.648 -0.695 -0.437 -0.003 0.009 0.002
H19 0.329 -1.599 -1.610 0.007 0.011 -0.010
H20 2.661 -0.940 0.979 -1.879 -0.743 -0.785
H21 1.667 -2.239 0.232 -0.532 -1.093 -0.563
H22 0.482 0.853 1.645 0.008 -0.007 0.011
H23 1.658 0.232 2.830 0.036 -0.036 -0.043
H24 -0.168 -0.874 4.070 -0.007 -0.010 0.014
H25 -0.490 0.861 3.921 0.001 -0.002 -0.005
H26 -1.544 -1.068 2.185 0.008 -0.007 0.005